# Bond dissociation enthalpies of C#Cc1ccc(S(C)(=O)=O)s1 (calculated, isolated molecules, 298.15 K, ±2 kJ/mol)

{"bond": "C-S", "radicals_formed": "C#Cc1ccc([S](=O)=O)s1 + methyl radical ([CH3])", "bond_dissociation_enthalpy_kj_per_mol": 304.1}
{"bond": "C-S", "radicals_formed": "C#Cc1cc[c]s1 + C[S](=O)=O", "bond_dissociation_enthalpy_kj_per_mol": 357.6}
{"bond": "C-H", "radicals_formed": "C#Cc1ccc(S([CH2])(=O)=O)s1 + hydrogen atom ([H])", "bond_dissociation_enthalpy_kj_per_mol": 434.7}
{"bond": "C-H", "radicals_formed": "C#Cc1[c]cc(S(C)(=O)=O)s1 + hydrogen atom ([H])", "bond_dissociation_enthalpy_kj_per_mol": 489.3}
{"bond": "C-H", "radicals_formed": "C#Cc1c[c]c(S(C)(=O)=O)s1 + hydrogen atom ([H])", "bond_dissociation_enthalpy_kj_per_mol": 491.7}
{"bond": "C-H", "radicals_formed": "[C]#Cc1ccc(S(C)(=O)=O)s1 + hydrogen atom ([H])", "bond_dissociation_enthalpy_kj_per_mol": 542.0}
{"bond": "C-C", "radicals_formed": "[C]#C + CS(=O)(=O)c1cc[c]s1", "bond_dissociation_enthalpy_kj_per_mol": 600.7}